Calculated positions (Å), relaxed molecules. Atoms in the order of the SMILES, hydrogens last

# C#CC[C@H](C=C)N=O

Double bonds: C5=C6, N7=O8
Triple bond: C1#C2

{"atoms": ["C", "C", "C", "C", "C", "C", "N", "O", "H", "H", "H", "H", "H", "H", "H"],
 "positions": [[-3.09, 1.15, 0.15], [-1.89, 1.14, 0.22], [-0.43, 1.08, 0.29], [0.11, -0.27, -0.19], [1.6, -0.34, -0.08], [2.24, -1.29, 0.6], [-0.22, -0.37, -1.65], [-0.89, -1.33, -1.93], [-4.15, 1.16, 0.09], [0.0, 1.87, -0.32], [-0.1, 1.23, 1.32], [-0.37, -1.1, 0.33], [2.16, 0.45, -0.58], [3.32, -1.3, 0.67], [1.7, -2.08, 1.1]]}

# COc1ccc(/C=C\C=N\C(F)(F)F)cc1

Double bonds: C7=C8, C9=N10
Aromatic bonds: C3:C4, C3:C16, C4:C5, C5:C6, C6:C15, C15:C16

{"atoms": ["C", "O", "C", "C", "C", "C", "C", "C", "C", "N", "C", "F", "F", "F", "C", "C", "H", "H", "H", "H", "H", "H", "H", "H", "H", "H"],
 "positions": [[-3.58, 1.86, -1.7], [-3.37, 1.81, -0.3], [-2.36, 1.02, 0.14], [-2.16, 1.01, 1.52], [-1.16, 0.23, 2.07], [-0.31, -0.54, 1.26], [0.75, -1.33, 1.89], [1.98, -1.58, 1.41], [2.54, -0.97, 0.22], [3.67, -1.38, -0.23], [4.2, -0.72, -1.37], [5.37, -0.17, -1.07], [3.43, 0.26, -1.89], [4.39, -1.6, -2.34], [-0.54, -0.54, -0.12], [-1.55, 0.24, -0.68], [-4.41, 2.55, -1.85], [-2.7, 2.24, -2.22], [-3.85, 0.88, -2.09], [-2.81, 1.61, 2.15], [-1.02, 0.22, 3.14], [0.5, -1.76, 2.85], [2.65, -2.23, 1.96], [2.0, -0.15, -0.24], [0.04, -1.17, -0.76], [-1.71, 0.21, -1.75]]}

# C(=C/[C@H]1CO1)/CCc1ccccc1

Double bond: C1=C2
Aromatic bonds: C8:C9, C8:C13, C9:C10, C10:C11, C11:C12, C12:C13

{"atoms": ["C", "C", "C", "C", "O", "C", "C", "C", "C", "C", "C", "C", "C", "H", "H", "H", "H", "H", "H", "H", "H", "H", "H", "H", "H", "H", "H"],
 "positions": [[-0.96, -1.89, 1.12], [-1.84, -1.25, 0.34], [-1.98, 0.21, 0.23], [-2.27, 0.83, -1.06], [-3.3, 0.68, -0.09], [0.06, -1.26, 2.02], [1.43, -1.12, 1.34], [1.4, -0.12, 0.22], [1.49, 1.25, 0.49], [1.4, 2.19, -0.53], [1.22, 1.77, -1.85], [1.13, 0.41, -2.13], [1.22, -0.52, -1.1], [-0.95, -2.98, 1.08], [-2.51, -1.82, -0.29], [-1.47, 0.82, 0.96], [-1.94, 1.85, -1.24], [-2.36, 0.19, -1.94], [0.17, -1.88, 2.92], [-0.28, -0.28, 2.36], [1.75, -2.09, 0.97], [2.16, -0.8, 2.09], [1.63, 1.58, 1.51], [1.48, 3.24, -0.3], [1.15, 2.5, -2.64], [1.0, 0.08, -3.15], [1.15, -1.58, -1.33]]}

# C=C[C@H](OC/C=C\c1ccco1)c1ccco1

Double bonds: C1=C2, C6=C7
Aromatic bonds: C8:C9, C8:O12, C9:C10, C10:C11, C11:O12, C13:C14, C13:O17, C14:C15, C15:C16, C16:O17

{"atoms": ["C", "C", "C", "O", "C", "C", "C", "C", "C", "C", "C", "O", "C", "C", "C", "C", "O", "H", "H", "H", "H", "H", "H", "H", "H", "H", "H", "H", "H", "H", "H"],
 "positions": [[1.75, -2.93, -1.06], [1.07, -2.21, -1.95], [0.81, -0.74, -1.82], [1.39, -0.27, -0.62], [1.3, 1.14, -0.47], [2.16, 1.57, 0.68], [1.77, 1.58, 1.96], [0.5, 1.13, 2.47], [-0.46, 0.26, 2.04], [-1.48, 0.25, 3.05], [-1.06, 1.11, 4.01], [0.14, 1.65, 3.69], [-0.66, -0.44, -1.89], [-1.4, 0.36, -2.7], [-2.75, 0.24, -2.25], [-2.73, -0.61, -1.2], [-1.46, -1.05, -0.97], [2.16, -2.48, -0.17], [1.9, -3.99, -1.22], [0.66, -2.67, -2.84], [1.26, -0.22, -2.67], [0.26, 1.43, -0.29], [1.64, 1.63, -1.39], [3.17, 1.88, 0.45], [2.46, 1.95, 2.71], [-0.42, -0.34, 1.15], [-2.39, -0.33, 3.05], [-1.48, 1.42, 4.95], [-1.02, 0.95, -3.51], [-3.62, 0.73, -2.65], [-3.48, -1.0, -0.55]]}